**Calculated isomers of C12H19NS (gas phase, 298.15 K, machine-learned potential, ±0.2 kcal/mol)**

| isomer | enthalpy above the lowest of these (kcal/mol) |
| --- | --- |
| C#C[C@H]1NCCCC[C@H]2CSCC[C@H]21 | 0.0 |
| C#C[C@H]1NCCCC[C@@H]2CSCC[C@H]21 | 0.6 |
| C#C[C@H]1NCCCC[C@H]2CSCC[C@@H]21 | 3.2 |
| C#C[C@H]1NCCCC[C@@H]2CSCC[C@@H]21 | 3.4 |